Reaction enthalpies from bond strengths (computed, gas phase, 298.15 K, bond dissociation enthalpies in kcal/mol, machine-learned potential, ±0.5 kcal/mol):

NCc1ccc(S)s1 + hydrogen sulfide, S -> NCS + 2-mercaptothiophene, Sc1cccs1
Broken: C-C in NCc1ccc(S)s1 99.7, S-H in hydrogen sulfide, S 90.9
Formed: C-S in NCS 69.1, C-H in 2-mercaptothiophene, Sc1cccs1 116.9
ΔH = 190.6 - 186.0 = 4.6 kcal/mol

O=C(O)c1ccc(O)s1 + hydrogen, [H][H] -> water, O + O=Cc1ccc(O)s1
Broken: O-C in O=C(O)c1ccc(O)s1 107.4, H-H in hydrogen, [H][H] 104.1
Formed: O-H in water, O 118.6, C-H in O=Cc1ccc(O)s1 90.0
ΔH = 211.5 - 208.6 = 2.9 kcal/mol